**Bond strengths, computed (gas phase, 298.15 K, some bonds left out, from a machine-learned potential, ±0.02 eV)**

CC(C)COCS:

bond	radicals formed	bond dissociation enthalpy (eV)
C-H	[CH2]C(C)COCS + [H]	4.436
C-H	C[C](C)COCS + [H]	4.238
C-H	CC(C)[CH]OCS + [H]	4.174
C-H	CC(C)CO[CH]S + [H]	4.081
C-C	[CH3] + C[CH]COCS	3.891
S-H	CC(C)COC[S] + [H]	3.777
C-O	[CH2]C(C)C + [O]CS	3.759
C-C	C[CH]C + [CH2]OCS	3.750
C-O	CC(C)C[O] + [CH2]S	3.480
C-S	[CH2]OCC(C)C + [SH]	3.140

FCC=CC[SiH3]:

bond	radicals formed	bond dissociation enthalpy (eV)
C-H	FC[C]=CC[SiH3] + [H]	4.792
C-H	FCC=[C]C[SiH3] + [H]	4.656
C-C	[CH2]F + [CH]=CC[SiH3]	4.450
C-C	[CH]=CCF + [CH2][SiH3]	4.327
C-F	[F] + [CH2]C=CC[SiH3]	4.192
Si-H	FCC=CC[SiH2] + [H]	4.000
C-H	FCC=C[CH][SiH3] + [H]	3.711
C-H	F[CH]C=CC[SiH3] + [H]	3.644
C-Si	[CH2]C=CCF + [SiH3]	3.138

ONc1ncn[nH]1:

bond	radicals formed	bond dissociation enthalpy (eV)
C-H	ONc1n[c]n[nH]1 + [H]	5.144
N-H	ONC1=NC=N[N]1 + [H]	4.084
C-N	[NH]O + [c]1ncn[nH]1	4.001
N-H	O[N]c1ncn[nH]1 + [H]	3.348
O-H	[O]Nc1ncn[nH]1 + [H]	3.220
N-O	[OH] + [NH]c1ncn[nH]1	2.112

FC(F)(F)c1ccc2ccccc2c1:

bond	radicals formed	bond dissociation enthalpy (eV)
C-F	[F] + F[C](F)c1ccc2ccccc2c1	5.141
C-H	FC(F)(F)c1[c]c2ccccc2cc1 + [H]	4.970
C-H	FC(F)(F)c1[c]cc2ccccc2c1 + [H]	4.954
C-H	FC(F)(F)c1c[c]c2ccccc2c1 + [H]	4.926
C-H	FC(F)(F)c1ccc2ccc[c]c2c1 + [H]	4.918
C-H	FC(F)(F)c1ccc2[c]cccc2c1 + [H]	4.915
C-H	FC(F)(F)c1ccc2cc[c]cc2c1 + [H]	4.903
C-H	FC(F)(F)c1ccc2c[c]ccc2c1 + [H]	4.897
C-C	F[C](F)F + [c]1ccc2ccccc2c1	4.815

O=[N+]([O-])c1nc(F)cc2nccnc12:

bond	radicals formed	bond dissociation enthalpy (eV)
C-F	O=[N+]([O-])c1n[c]cc2nccnc12 + [F]	5.502
C-H	O=[N+]([O-])c1nc(F)[c]c2nccnc12 + [H]	5.112
C-H	O=[N+]([O-])c1nc(F)cc2nc[c]nc12 + [H]	4.692
C-H	O=[N+]([O-])c1nc(F)cc2n[c]cnc12 + [H]	4.645

Clc1nc(C2CC2)co1:

bond	radicals formed	bond dissociation enthalpy (eV)
C-H	Clc1nc(C2CC2)[c]o1 + [H]	5.247
C-C	Clc1n[c]co1 + [CH]1CC1	5.173
C-H	Clc1nc(C2[CH]C2)co1 + [H]	4.609
C-H	Clc1nc([C]2CC2)co1 + [H]	4.262
C-Cl	[Cl] + [c]1nc(C2CC2)co1	4.192

NCC1(Oc2nc[nH]n2)CCCCC1:

bond	radicals formed	bond dissociation enthalpy (eV)
C-H	NCC1(Oc2n[c][nH]n2)CCCCC1 + [H]	5.116
C-O	NCC1([O])CCCCC1 + [c]1nc[nH]n1	4.738
N-H	[NH]CC1(Oc2nc[nH]n2)CCCCC1 + [H]	4.350
C-H	NCC1(Oc2nc[nH]n2)C[CH]CCC1 + [H]	4.327
C-H	NCC1(Oc2nc[nH]n2)[CH]CCCC1 + [H]	4.311
C-H	NCC1(Oc2nc[nH]n2)CC[CH]CC1 + [H]	4.294
N-H	NCC1(OC2=N[N]C=N2)CCCCC1 + [H]	4.212
C-H	N[CH]C1(Oc2nc[nH]n2)CCCCC1 + [H]	3.954
C-N	[NH2] + [CH2]C1(Oc2nc[nH]n2)CCCCC1	3.783
C-C	[CH2]N + c1nc(O[C]2CCCCC2)n[nH]1	3.553
C-O	NC[C]1CCCCC1 + [O]c1nc[nH]n1	3.114

FC(F)(F)c1ccncc1S:

bond	radicals formed	bond dissociation enthalpy (eV)
C-F	[F] + F[C](F)c1ccncc1S	5.104
C-H	FC(F)(F)c1[c]cncc1S + [H]	4.957
C-H	FC(F)(F)c1c[c]ncc1S + [H]	4.722
C-H	FC(F)(F)c1ccn[c]c1S + [H]	4.658
C-C	F[C](F)F + Sc1[c]ccnc1	4.636
C-S	FC(F)(F)c1[c]cncc1 + [SH]	3.789
S-H	FC(F)(F)c1ccncc1[S] + [H]	3.574